**Bond dissociation enthalpy by substituent (computed, gas phase, 298.15 K, from a machine-learned potential, ±0.5 kcal/mol)**

substituent: molecule, product, bond dissociation enthalpy (kcal/mol)
- acetoxy: C=Cc1cccnc1OC(C)=O, C=Cc1[c]ccnc1OC(C)=O + [H], 112.3
- methyl: C=Cc1cccnc1C, C=Cc1[c]ccnc1C + [H], 111.5
- carbamoyl: C=Cc1cccnc1C(N)=O, C=Cc1[c]ccnc1C(N)=O + [H], 111.9
- nitro: C=Cc1cccnc1[N+](=O)[O-], C=Cc1[c]ccnc1[N+](=O)[O-] + [H], 112.5
- methylsulfonyloxy: C=Cc1cccnc1OS(C)(=O)=O, C=Cc1[c]ccnc1OS(C)(=O)=O + [H], 112.4
- ethynyl: C#Cc1ncccc1C=C, C#Cc1ncc[c]c1C=C + [H], 111.7
- acetyl: C=Cc1cccnc1C(C)=O, C=Cc1[c]ccnc1C(C)=O + [H], 111.9
- methylsulfinyl: C=Cc1cccnc1S(C)=O, C=Cc1[c]ccnc1S(C)=O + [H], 111.5
- dimethylamino: C=Cc1cccnc1N(C)C, C=Cc1[c]ccnc1N(C)C + [H], 111.8
- cyclopropyl: C=Cc1cccnc1C1CC1, C=Cc1[c]ccnc1C1CC1 + [H], 111.8
- ethyl: C=Cc1cccnc1CC, C=Cc1[c]ccnc1CC + [H], 111.4
- H: 3-vinylpyridine (C=Cc1cccnc1), C=Cc1[c]ccnc1 + [H], 111.6
- acetamido: C=Cc1cccnc1NC(C)=O, C=Cc1[c]ccnc1NC(C)=O + [H], 112.3
- hydroperoxy: C=Cc1cccnc1OO, C=Cc1[c]ccnc1OO + [H], 112.8
- phosphono: C=Cc1cccnc1P(=O)(O)O, C=Cc1[c]ccnc1P(=O)(O)O + [H], 112.3
- sulfooxy: C=Cc1cccnc1OS(=O)(=O)O, C=Cc1[c]ccnc1OS(=O)(=O)O + [H], 112.8
- aminomethyl: C=Cc1cccnc1CN, C=Cc1[c]ccnc1CN + [H], 111.6
- cyano: C=Cc1cccnc1C#N, C=Cc1[c]ccnc1C#N + [H], 112.2
- vinyl: C=Cc1cccnc1C=C, C=Cc1[c]ccnc1C=C + [H], 111.9
- chloro: C=Cc1cccnc1Cl, C=Cc1[c]ccnc1Cl + [H], 112.0

- carbamoyl: NC(=O)c1cccc(-c2ccccc2)c1, NC(=O)c1cc[c]c(-c2ccccc2)c1 + [H], 112.7
- carboxy: O=C(O)c1cccc(-c2ccccc2)c1, O=C(O)c1cc[c]c(-c2ccccc2)c1 + [H], 112.6
- chloro: Clc1cccc(-c2ccccc2)c1, Clc1cc[c]c(-c2ccccc2)c1 + [H], 113.3
- aminomethyl: NCc1cccc(-c2ccccc2)c1, NCc1cc[c]c(-c2ccccc2)c1 + [H], 112.7
- phenyl: c1ccc(-c2cccc(-c3ccccc3)c2)cc1, [c]1ccc(-c2ccccc2)cc1-c1ccccc1 + [H], 112.9
- cyclopropyl: c1ccc(-c2cccc(C3CC3)c2)cc1, [c]1ccc(C2CC2)cc1-c1ccccc1 + [H], 113.0
- dimethylamino: CN(C)c1cccc(-c2ccccc2)c1, CN(C)c1cc[c]c(-c2ccccc2)c1 + [H], 113.6
- methoxycarbonyl: COC(=O)c1cccc(-c2ccccc2)c1, COC(=O)c1cc[c]c(-c2ccccc2)c1 + [H], 112.6
- mercapto: Sc1cccc(-c2ccccc2)c1, Sc1cc[c]c(-c2ccccc2)c1 + [H], 113.3
- cyano: N#Cc1cccc(-c2ccccc2)c1, N#Cc1cc[c]c(-c2ccccc2)c1 + [H], 113.0
- isopropyl: CC(C)c1cccc(-c2ccccc2)c1, CC(C)c1cc[c]c(-c2ccccc2)c1 + [H], 112.8
- H: biphenyl (c1ccc(-c2ccccc2)cc1), [c]1ccccc1-c1ccccc1 + [H], 112.5
- ethynyl: C#Cc1cccc(-c2ccccc2)c1, C#Cc1cc[c]c(-c2ccccc2)c1 + [H], 112.8
- hydroxymethyl: OCc1cccc(-c2ccccc2)c1, OCc1cc[c]c(-c2ccccc2)c1 + [H], 112.7
- formyl: O=Cc1cccc(-c2ccccc2)c1, O=Cc1cc[c]c(-c2ccccc2)c1 + [H], 112.6
- vinyl: C=Cc1cccc(-c2ccccc2)c1, C=Cc1cc[c]c(-c2ccccc2)c1 + [H], 112.9
- ethyl: CCc1cccc(-c2ccccc2)c1, CCc1cc[c]c(-c2ccccc2)c1 + [H], 112.8
- acetyl: CC(=O)c1cccc(-c2ccccc2)c1, CC(=O)c1cc[c]c(-c2ccccc2)c1 + [H], 112.6
- nitro: O=[N+]([O-])c1cccc(-c2ccccc2)c1, O=[N+]([O-])c1cc[c]c(-c2ccccc2)c1 + [H], 113.1
- amino: Nc1cccc(-c2ccccc2)c1, Nc1cc[c]c(-c2ccccc2)c1 + [H], 113.6
- tert-butyl: CC(C)(C)c1cccc(-c2ccccc2)c1, CC(C)(C)c1cc[c]c(-c2ccccc2)c1 + [H], 112.9
- methylthio: CSc1cccc(-c2ccccc2)c1, CSc1cc[c]c(-c2ccccc2)c1 + [H], 113.3
- acetamido: CC(=O)Nc1cccc(-c2ccccc2)c1, CC(=O)Nc1cc[c]c(-c2ccccc2)c1 + [H], 113.1
- methyl: Cc1cccc(-c2ccccc2)c1, Cc1cc[c]c(-c2ccccc2)c1 + [H], 112.8
- trifluoromethyl: FC(F)(F)c1cccc(-c2ccccc2)c1, FC(F)(F)c1cc[c]c(-c2ccccc2)c1 + [H], 112.9
- methoxy: COc1cccc(-c2ccccc2)c1, COc1cc[c]c(-c2ccccc2)c1 + [H], 113.6
- methylsulfonyl: CS(=O)(=O)c1cccc(-c2ccccc2)c1, CS(=O)(=O)c1cc[c]c(-c2ccccc2)c1 + [H], 112.8
- hydroxy: Oc1cccc(-c2ccccc2)c1, Oc1cc[c]c(-c2ccccc2)c1 + [H], 113.6
- acetoxy: CC(=O)Oc1cccc(-c2ccccc2)c1, CC(=O)Oc1cc[c]c(-c2ccccc2)c1 + [H], 113.3
- fluoro: Fc1cccc(-c2ccccc2)c1, Fc1cc[c]c(-c2ccccc2)c1 + [H], 113.5
- bromo: Brc1cccc(-c2ccccc2)c1, Brc1cc[c]c(-c2ccccc2)c1 + [H], 113.2

- fluoro: CC(C)CN(C)C(=O)CF, CC(C)CN(C)C(=O)[CH]F + [H], 95.0
- formyl: CC(C)CN(C)C(=O)CC=O, CC(C)CN(C)C(=O)[CH]C=O + [H], 91.6
- methylsulfonyl: CC(C)CN(C)C(=O)CS(C)(=O)=O, CC(C)CN(C)C(=O)[CH]S(C)(=O)=O + [H], 100.3
- nitro: CC(C)CN(C)C(=O)C[N+](=O)[O-], CC(C)CN(C)C(=O)[CH][N+](=O)[O-] + [H], 96.0
- vinyl: C=CCC(=O)N(C)CC(C)C, C=C[CH]C(=O)N(C)CC(C)C + [H], 82.2
- hydroxy: CC(C)CN(C)C(=O)CO, CC(C)CN(C)C(=O)[CH]O + [H], 85.5
- chloro: CC(C)CN(C)C(=O)CCl, CC(C)CN(C)C(=O)[CH]Cl + [H], 93.9
- aminomethyl: CC(C)CN(C)C(=O)CCN, CC(C)CN(C)C(=O)[CH]CN + [H], 96.1
- acetamido: CC(=O)NCC(=O)N(C)CC(C)C, CC(=O)N[CH]C(=O)N(C)CC(C)C + [H], 85.0
- trifluoromethyl: CC(C)CN(C)C(=O)CC(F)(F)F, CC(C)CN(C)C(=O)[CH]C(F)(F)F + [H], 100.1
- amino: CC(C)CN(C)C(=O)CN, CC(C)CN(C)C(=O)[CH]N + [H], 81.2
- methylthio: CSCC(=O)N(C)CC(C)C, CS[CH]C(=O)N(C)CC(C)C + [H], 88.7
- tert-butyl: CC(C)CN(C)C(=O)CC(C)(C)C, CC(C)CN(C)C(=O)[CH]C(C)(C)C + [H], 94.7
- cyano: CC(C)CN(C)C(=O)CC#N, CC(C)CN(C)C(=O)[CH]C#N + [H], 92.1
- acetoxy: CC(=O)OCC(=O)N(C)CC(C)C, CC(=O)O[CH]C(=O)N(C)CC(C)C + [H], 94.4
- mercapto: CC(C)CN(C)C(=O)CS, CC(C)CN(C)C(=O)[CH]S + [H], 84.3
- methoxycarbonyl: COC(=O)CC(=O)N(C)CC(C)C, COC(=O)[CH]C(=O)N(C)CC(C)C + [H], 94.4
- oxiranyl: CC(C)CN(C)C(=O)CC1CO1, CC(C)CN(C)C(=O)[CH]C1CO1 + [H], 93.6
- ethyl: CCCC(=O)N(C)CC(C)C, CC[CH]C(=O)N(C)CC(C)C + [H], 94.8
- methyl: CCC(=O)N(C)CC(C)C, C[CH]C(=O)N(C)CC(C)C + [H], 94.2
- hydroxymethyl: CC(C)CN(C)C(=O)CCO, CC(C)CN(C)C(=O)[CH]CO + [H], 96.6
- ethynyl: C#CCC(=O)N(C)CC(C)C, C#C[CH]C(=O)N(C)CC(C)C + [H], 87.8
- methoxy: COCC(=O)N(C)CC(C)C, CO[CH]C(=O)N(C)CC(C)C + [H], 89.5
- H: CC(=O)N(C)CC(C)C, [CH2]C(=O)N(C)CC(C)C + [H], 98.9
- dimethylamino: CC(C)CN(C)C(=O)CN(C)C, CC(C)CN(C)C(=O)[CH]N(C)C + [H], 84.7
- cyclopropyl: CC(C)CN(C)C(=O)CC1CC1, CC(C)CN(C)C(=O)[CH]C1CC1 + [H], 90.3
- carboxy: CC(C)CN(C)C(=O)CC(=O)O, CC(C)CN(C)C(=O)[CH]C(=O)O + [H], 92.9
- phenyl: CC(C)CN(C)C(=O)Cc1ccccc1, CC(C)CN(C)C(=O)[CH]c1ccccc1 + [H], 87.1
- acetyl: CC(=O)CC(=O)N(C)CC(C)C, CC(=O)[CH]C(=O)N(C)CC(C)C + [H], 93.7
- isopropyl: CC(C)CC(=O)N(C)CC(C)C, CC(C)[CH]C(=O)N(C)CC(C)C + [H], 94.8
- carbamoyl: CC(C)CN(C)C(=O)CC(N)=O, CC(C)CN(C)C(=O)[CH]C(N)=O + [H], 93.6
- bromo: CC(C)CN(C)C(=O)CBr, CC(C)CN(C)C(=O)[CH]Br + [H], 95.5